Computed vibrations (isolated molecules, harmonic)

**Cc1ccc([C@H]2CC[C@@H](C#N)C2)cc1, C13H15N**

Vibrational wavenumbers, cm⁻¹: 15, 39, 44, 80, 132, 168, 207, 219, 289, 295, 357, 375, 415, 449, 531, 536, 551, 598, 650, 711, 735, 747, 798, 824, 832, 856, 874, 924, 933, 959, 972, 991, 994, 1008, 1030, 1040, 1065, 1067, 1107, 1133, 1170, 1183, 1207, 1219, 1235, 1245, 1262, 1303, 1314, 1330, 1337, 1340, 1348, 1370, 1386, 1418, 1448, 1493, 1495, 1499, 1503, 1510, 1556, 1623, 1666, 2285, 3039, 3045, 3051, 3056, 3073, 3095, 3104, 3115, 3122, 3126, 3128, 3160, 3163, 3178, 3182
Zero-point energy: 6.753 eV
Entropy at 298.15 K (vibrations below 60 cm^-1 counted as 60): 472.1 J/(mol K)
Rotational constants (GHz): 1.531, 0.390, 0.338

**CCSc1cc(C(=O)N[C@H]2CCCCO2)cs1, C12H17NO2S2**

Vibrational wavenumbers, cm⁻¹: 14, 27, 34, 50, 58, 62, 108, 128, 159, 213, 230, 244, 247, 266, 291, 342, 347, 360, 367, 398, 456, 471, 501, 515, 533, 588, 619, 666, 686, 753, 771, 777, 824, 838, 857, 860, 876, 888, 917, 957, 973, 991, 1002, 1022, 1061, 1069, 1083, 1085, 1116, 1140, 1159, 1190, 1205, 1215, 1239, 1264, 1280, 1289, 1301, 1319, 1354, 1360, 1374, 1388, 1391, 1414, 1415, 1425, 1453, 1473, 1480, 1489, 1497, 1500, 1508, 1512, 1537, 1583, 1718, 2993, 3007, 3029, 3039, 3040, 3043, 3058, 3088, 3095, 3106, 3110, 3116, 3117, 3131, 3208, 3252, 3654
Zero-point energy: 7.579 eV
Entropy at 298.15 K (vibrations below 60 cm^-1 counted as 60): 572.3 J/(mol K)
Rotational constants (GHz): 0.819, 0.152, 0.137

**NC[C@H]1C[C@H](S)C(=O)O1, C5H9NO2S**

Vibrational wavenumbers, cm⁻¹: 72, 86, 148, 192, 229, 249, 266, 317, 342, 503, 598, 614, 672, 690, 785, 845, 863, 903, 908, 959, 986, 1038, 1049, 1096, 1134, 1201, 1209, 1229, 1261, 1268, 1320, 1339, 1381, 1419, 1434, 1499, 1506, 1658, 1842, 2700, 3012, 3066, 3074, 3079, 3129, 3134, 3516, 3604
Zero-point energy: 3.932 eV
Entropy at 298.15 K (vibrations below 60 cm^-1 counted as 60): 396.4 J/(mol K)
Rotational constants (GHz): 2.450, 0.976, 0.798

**FC(F)(F)OC=C(C1CC1)C1CC1, C9H11F3O**

Vibrational wavenumbers, cm⁻¹: 7, 41, 56, 83, 96, 160, 170, 225, 276, 299, 352, 423, 454, 495, 524, 620, 627, 638, 679, 741, 785, 795, 813, 837, 845, 880, 915, 924, 940, 962, 1045, 1051, 1057, 1079, 1087, 1108, 1138, 1144, 1163, 1201, 1205, 1210, 1220, 1227, 1264, 1288, 1322, 1354, 1417, 1449, 1472, 1474, 1511, 1519, 1732, 3143, 3149, 3154, 3157, 3158, 3200, 3233, 3238, 3238, 3248, 3253
Zero-point energy: 5.119 eV
Entropy at 298.15 K (vibrations below 60 cm^-1 counted as 60): 470.8 J/(mol K)
Rotational constants (GHz): 1.252, 0.444, 0.364

**CS(=O)(=O)N[C@H](C(=O)O)C(F)(F)F, C4H6F3NO4S**

Vibrational wavenumbers, cm⁻¹: 28, 43, 65, 78, 129, 170, 213, 225, 240, 308, 318, 350, 362, 398, 460, 519, 522, 544, 550, 575, 649, 656, 677, 759, 781, 898, 914, 974, 994, 1005, 1162, 1180, 1190, 1199, 1232, 1285, 1304, 1368, 1379, 1385, 1413, 1459, 1466, 1478, 1827, 3072, 3089, 3176, 3192, 3528, 3762
Zero-point energy: 3.382 eV
Entropy at 298.15 K (vibrations below 60 cm^-1 counted as 60): 476.8 J/(mol K)
Rotational constants (GHz): 1.056, 0.544, 0.434

**COC(=O)c1cc(C#N)c2c(OC)cnnc2c1, C12H9N3O3**

Vibrational wavenumbers, cm⁻¹: 40, 45, 80, 106, 108, 139, 144, 159, 172, 194, 229, 274, 285, 289, 307, 366, 384, 400, 445, 503, 512, 531, 561, 587, 629, 643, 671, 705, 784, 797, 818, 845, 889, 927, 948, 962, 1002, 1022, 1058, 1121, 1135, 1183, 1185, 1186, 1187, 1223, 1229, 1244, 1282, 1345, 1359, 1414, 1427, 1437, 1479, 1483, 1497, 1508, 1510, 1513, 1557, 1577, 1625, 1657, 1784, 2280, 3039, 3070, 3117, 3154, 3178, 3187, 3215, 3229, 3230
Zero-point energy: 5.357 eV
Entropy at 298.15 K (vibrations below 60 cm^-1 counted as 60): 527.2 J/(mol K)
Rotational constants (GHz): 0.820, 0.262, 0.199